# Enthalpies of isomers of C9H15O3P (computed, isolated molecules, 298.15 K, ±1 kJ/mol)

isomer	relative enthalpy (kJ/mol)
CC(=O)C[C@H]1COC(=O)[C@@H]1P(C)C	0.0
CC(=O)C[C@H]1COC(=O)[C@H]1P(C)C	0.8